Bond dissociation enthalpies, computed (isolated molecules, 298.15 K, some bonds left out, ±0.02 eV):

**CN(C)c1c(S)cccc1[N+](=O)[O-]**

bond: radicals formed, bond dissociation enthalpy (eV)
C-N: [CH3] (methyl radical) + C[N]c1c(S)cccc1[N+](=O)[O-], 3.012
C-N: C[N]C + O=[N+]([O-])c1[c]c(S)ccc1, 4.053
C-S: CN(C)c1[c]cccc1[N+](=O)[O-] + [SH] (sulfanyl radical), 3.817
C-H: [CH2]N(C)c1c(S)cccc1[N+](=O)[O-] + [H] (hydrogen atom), 4.019
S-H: CN(C)c1c([S])cccc1[N+](=O)[O-] + [H] (hydrogen atom), 3.556
C-H: CN(C)c1c(S)[c]ccc1[N+](=O)[O-] + [H] (hydrogen atom), 4.909
C-H: CN(C)c1c(S)c[c]cc1[N+](=O)[O-] + [H] (hydrogen atom), 4.938
C-H: CN(C)c1c([N+](=O)[O-])[c]ccc1S + [H] (hydrogen atom), 4.998
C-N: CN(C)c1[c]cccc1S + O=[N+][O-], 2.937

**CC(C)c1cc(C=O)on1**

C-C: [CH3] (methyl radical) + C[CH]c1cc(C=O)on1, 3.458
C-C: C[CH]C (isopropyl radical) + O=Cc1c[c]no1, 4.721
C-C: CC(C)c1c[c]on1 + [CH]=O (formyl radical), 4.420
C-H: [CH2]C(C)c1cc(C=O)on1 + [H] (hydrogen atom), 4.434
C-H: C[C](C)c1cc(C=O)on1 + [H] (hydrogen atom), 3.811
C-H: CC(C)c1[c]c(C=O)on1 + [H] (hydrogen atom), 5.284
C-H: CC(C)c1cc([C]=O)on1 + [H] (hydrogen atom), 4.006

**CC(=O)Oc1cc(CO)cc([N+](=O)[O-])c1**

C-C: [CH3] (methyl radical) + O=[C]Oc1cc(CO)cc([N+](=O)[O-])c1, 4.100
C-O: C[C]=O (acetyl radical) + [O]c1cc(CO)cc([N+](=O)[O-])c1, 3.419
C-O: CC([O])=O + O=[N+]([O-])c1c[c]cc(CO)c1, 4.349
C-C: CC(=O)Oc1c[c]cc([N+](=O)[O-])c1 + [CH2]O, 4.368
C-O: [CH2]c1cc(OC(C)=O)cc([N+](=O)[O-])c1 + [OH] (hydroxyl radical), 3.563
C-H: [CH2]C(=O)Oc1cc(CO)cc([N+](=O)[O-])c1 + [H] (hydrogen atom), 4.289
C-H: CC(=O)Oc1[c]c(CO)cc([N+](=O)[O-])c1 + [H] (hydrogen atom), 4.956
C-H: CC(=O)Oc1cc([CH]O)cc([N+](=O)[O-])c1 + [H] (hydrogen atom), 3.599
O-H: CC(=O)Oc1cc(C[O])cc([N+](=O)[O-])c1 + [H] (hydrogen atom), 4.578
C-H: CC(=O)Oc1cc(CO)[c]c([N+](=O)[O-])c1 + [H] (hydrogen atom), 5.031
C-H: CC(=O)Oc1[c]c([N+](=O)[O-])cc(CO)c1 + [H] (hydrogen atom), 5.077
C-N: CC(=O)Oc1c[c]cc(CO)c1 + O=[N+][O-], 3.178

**CC(CCC(N)=O)C1CC1**

C-C: [CH3] (methyl radical) + NC(=O)CC[CH]C1CC1, 3.786
C-C: C[CH]C1CC1 + [CH2]CC(N)=O, 3.780
C-C: [CH2]C(C)C1CC1 + [CH2]C(N)=O, 3.771
C-C: [CH2]CC(C)C1CC1 + N[C]=O, 3.809
C-N: CC(CC[C]=O)C1CC1 + [NH2] (amino radical), 4.278
C-C: C[CH]CCC(N)=O + [CH]1CC1, 4.261
C-H: [CH2]C(CCC(N)=O)C1CC1 + [H] (hydrogen atom), 4.414
C-H: C[C](CCC(N)=O)C1CC1 + [H] (hydrogen atom), 4.170
C-H: CC([CH]CC(N)=O)C1CC1 + [H] (hydrogen atom), 4.333
C-H: CC(C[CH]C(N)=O)C1CC1 + [H] (hydrogen atom), 4.079
N-H: CC(CCC([NH])=O)C1CC1 + [H] (hydrogen atom), 4.857
C-H: CC(CCC(N)=O)[C]1CC1 + [H] (hydrogen atom), 4.608
C-H: CC(CCC(N)=O)C1[CH]C1 + [H] (hydrogen atom), 4.695

**COC(=O)c1cccc(OCC(N)=O)c1**

C-O: [CH3] (methyl radical) + NC(=O)COc1cccc(C([O])=O)c1, 3.812
C-O: C[O] (methoxy radical) + NC(=O)COc1cccc([C]=O)c1, 4.366
C-C: CO[C]=O + NC(=O)COc1c[c]ccc1, 4.665
C-O: COC(=O)c1c[c]ccc1 + NC(=O)C[O], 4.378
C-O: COC(=O)c1cccc([O])c1 + [CH2]C(N)=O, 2.799
C-C: [CH2]Oc1cccc(C(=O)OC)c1 + N[C]=O, 3.697
C-N: COC(=O)c1cccc(OC[C]=O)c1 + [NH2] (amino radical), 4.388
C-H: [CH2]OC(=O)c1cccc(OCC(N)=O)c1 + [H] (hydrogen atom), 4.304
C-H: COC(=O)c1[c]ccc(OCC(N)=O)c1 + [H] (hydrogen atom), 4.981
C-H: COC(=O)c1c[c]cc(OCC(N)=O)c1 + [H] (hydrogen atom), 4.902
C-H: COC(=O)c1cc[c]c(OCC(N)=O)c1 + [H] (hydrogen atom), 4.905
C-H: COC(=O)c1cccc(O[CH]C(N)=O)c1 + [H] (hydrogen atom), 3.942
N-H: COC(=O)c1cccc(OCC([NH])=O)c1 + [H] (hydrogen atom), 5.001
C-H: COC(=O)c1[c]c(OCC(N)=O)ccc1 + [H] (hydrogen atom), 4.938

**SC1CCCC1c1ccccc1**

C-S: [SH] (sulfanyl radical) + [CH]1CCCC1c1ccccc1, 3.159
C-C: SC1[CH]CCC1 + [c]1ccccc1 (phenyl radical), 4.340
S-H: [S]C1CCCC1c1ccccc1 + [H] (hydrogen atom), 3.826
C-H: S[C]1CCCC1c1ccccc1 + [H] (hydrogen atom), 3.918
C-H: SC1[CH]CCC1c1ccccc1 + [H] (hydrogen atom), 4.209
C-H: SC1C[CH]CC1c1ccccc1 + [H] (hydrogen atom), 4.182
C-H: SC1CC[CH]C1c1ccccc1 + [H] (hydrogen atom), 4.180
C-H: SC1CCC[C]1c1ccccc1 + [H] (hydrogen atom), 3.617
C-H: SC1CCCC1c1[c]cccc1 + [H] (hydrogen atom), 4.849
C-H: SC1CCCC1c1c[c]ccc1 + [H] (hydrogen atom), 4.879
C-H: SC1CCCC1c1cc[c]cc1 + [H] (hydrogen atom), 4.898

**CC(=O)C(NN)C(=O)O**

C-C: [CH3] (methyl radical) + NNC([C]=O)C(=O)O, 3.757
C-C: C[C]=O (acetyl radical) + NN[CH]C(=O)O, 2.799
C-N: CC(=O)[CH]C(=O)O + [NH]N, 2.574
N-N: CC(=O)C([NH])C(=O)O + [NH2] (amino radical), 2.838
C-C: CC(=O)[CH]NN + O=[C]O, 3.026
C-O: CC(=O)C([C]=O)NN + [OH] (hydroxyl radical), 4.770
C-H: [CH2]C(=O)C(NN)C(=O)O + [H] (hydrogen atom), 4.075
C-H: CC(=O)[C](NN)C(=O)O + [H] (hydrogen atom), 3.229
N-H: CC(=O)C([N]N)C(=O)O + [H] (hydrogen atom), 3.565
N-H: CC(=O)C(N[NH])C(=O)O + [H] (hydrogen atom), 3.552

**CC(=O)CCCl**

C-C: [CH3] (methyl radical) + O=[C]CCCl, 3.698
C-C: C[C]=O (acetyl radical) + [CH2]CCl, 3.602
C-C: [CH2]C(C)=O + [CH2]Cl, 3.595
C-Cl: [CH2]CC(C)=O + [Cl] (chlorine atom), 3.662
C-H: [CH2]C(=O)CCCl + [H] (hydrogen atom), 4.179
C-H: CC(=O)[CH]CCl + [H] (hydrogen atom), 4.044
C-H: CC(=O)C[CH]Cl + [H] (hydrogen atom), 4.261